Conformers (calculated, isolated molecules, atoms numbered as in the SMILES, hydrogens last, ±0.1 kcal/mol)

COC[C@H](C#N)C(=O)NCC(F)(F)F:

{"conformer": "1", "shape": "C1-O2-C3-C4 175°; O2-C3-C4-C5 62°; C3-C4-C7-O8 -66°; C4-C7-N9-C10 -174°; C7-N9-C10-C11 101°", "energy_above_the_lowest_kcal_per_mol": 0.00}
{"conformer": "2", "shape": "C1-O2-C3-C4 -180°; O2-C3-C4-C5 56°; C3-C4-C7-O8 -125°; C4-C7-N9-C10 -176°; C7-N9-C10-C11 102°; hydrogen bond N9-H···O2 2.02 Å", "energy_above_the_lowest_kcal_per_mol": 0.54}
{"conformer": "3", "shape": "C1-O2-C3-C4 -174°; O2-C3-C4-C5 -163°; C3-C4-C7-O8 127°; C4-C7-N9-C10 173°; C7-N9-C10-C11 -103°; hydrogen bond N9-H···O2 1.99 Å", "energy_above_the_lowest_kcal_per_mol": 1.10}
{"conformer": "4", "shape": "C1-O2-C3-C4 -172°; O2-C3-C4-C5 -163°; C3-C4-C7-O8 124°; C4-C7-N9-C10 171°; C7-N9-C10-C11 -102°; hydrogen bond N9-H···O2 2.00 Å", "energy_above_the_lowest_kcal_per_mol": 1.11}
{"conformer": "5", "shape": "C1-O2-C3-C4 -174°; O2-C3-C4-C5 57°; C3-C4-C7-O8 -117°; C4-C7-N9-C10 179°; C7-N9-C10-C11 -111°; hydrogen bond N9-H···O2 2.14 Å", "energy_above_the_lowest_kcal_per_mol": 1.68}

COC[C@H](Cc1ccccc1)C(=O)NCCl:

{"conformer": "1", "shape": "C1-O2-C3-C4 -173°; O2-C3-C4-C5 55°; C3-C4-C5-C6 56°; C4-C5-C6-C7 76°; C3-C4-C12-O13 -150°; hydrogen bond N14-H···O2 1.98 Å", "energy_above_the_lowest_kcal_per_mol": 0.00}
{"conformer": "2", "shape": "C1-O2-C3-C4 178°; O2-C3-C4-C5 -165°; C3-C4-C5-C6 63°; C4-C5-C6-C7 68°; C3-C4-C12-O13 143°; hydrogen bond N14-H···O2 1.96 Å", "energy_above_the_lowest_kcal_per_mol": 1.07}
{"conformer": "3", "shape": "C1-O2-C3-C4 179°; O2-C3-C4-C5 54°; C3-C4-C5-C6 173°; C4-C5-C6-C7 -84°; C3-C4-C12-O13 -134°; hydrogen bond N14-H···O2 2.03 Å", "energy_above_the_lowest_kcal_per_mol": 1.77}
{"conformer": "4", "shape": "C1-O2-C3-C4 79°; O2-C3-C4-C5 -169°; C3-C4-C5-C6 -49°; C4-C5-C6-C7 102°; C3-C4-C12-O13 149°; hydrogen bond N14-H···O2 1.94 Å", "energy_above_the_lowest_kcal_per_mol": 1.93}
{"conformer": "5", "shape": "C1-O2-C3-C4 -173°; O2-C3-C4-C5 -172°; C3-C4-C5-C6 -177°; C4-C5-C6-C7 -79°; C3-C4-C12-O13 49°", "energy_above_the_lowest_kcal_per_mol": 3.94}

COCNC(=O)[C@H](C)CN:

{"conformer": "1", "shape": "C1-O2-C3-N4 -70°; O2-C3-N4-C5 99°; C3-N4-C5-O6 4°; N4-C5-C7-C8 171°; C5-C7-C9-N10 -74°; hydrogen bond N4-H···N10 2.02 Å", "energy_above_the_lowest_kcal_per_mol": 0.00}
{"conformer": "2", "shape": "C1-O2-C3-N4 -70°; O2-C3-N4-C5 100°; C3-N4-C5-O6 3°; N4-C5-C7-C8 93°; C5-C7-C9-N10 69°; hydrogen bond N4-H···N10 2.02 Å", "energy_above_the_lowest_kcal_per_mol": 0.23}
{"conformer": "3", "shape": "C1-O2-C3-N4 -177°; O2-C3-N4-C5 87°; C3-N4-C5-O6 11°; N4-C5-C7-C8 176°; C5-C7-C9-N10 -75°; hydrogen bond N4-H···N10 2.02 Å", "energy_above_the_lowest_kcal_per_mol": 1.61}
{"conformer": "4", "shape": "C1-O2-C3-N4 -176°; O2-C3-N4-C5 90°; C3-N4-C5-O6 9°; N4-C5-C7-C8 96°; C5-C7-C9-N10 69°; hydrogen bond N4-H···N10 2.02 Å", "energy_above_the_lowest_kcal_per_mol": 2.09}

COCNC(=O)[C@H](CCN)c1ccccc1:

{"conformer": "1", "shape": "C1-O2-C3-N4 69°; O2-C3-N4-C5 -106°; C3-N4-C5-O6 -2°; N4-C5-C7-C8 -154°; C5-C7-C8-C9 78°", "energy_above_the_lowest_kcal_per_mol": 0.00}
{"conformer": "2", "shape": "C1-O2-C3-N4 -177°; O2-C3-N4-C5 75°; C3-N4-C5-O6 -170°; N4-C5-C7-C8 -162°; C5-C7-C8-C9 176°", "energy_above_the_lowest_kcal_per_mol": 3.09}
{"conformer": "3", "shape": "C1-O2-C3-N4 -179°; O2-C3-N4-C5 73°; C3-N4-C5-O6 -174°; N4-C5-C7-C8 -144°; C5-C7-C8-C9 63°", "energy_above_the_lowest_kcal_per_mol": 3.41}
{"conformer": "4", "shape": "C1-O2-C3-N4 -72°; O2-C3-N4-C5 99°; C3-N4-C5-O6 2°; N4-C5-C7-C8 174°; C5-C7-C8-C9 -73°", "energy_above_the_lowest_kcal_per_mol": 3.88}
{"conformer": "5", "shape": "C1-O2-C3-N4 66°; O2-C3-N4-C5 73°; C3-N4-C5-O6 -178°; N4-C5-C7-C8 -158°; C5-C7-C8-C9 175°", "energy_above_the_lowest_kcal_per_mol": 3.97}

COCNC(=O)[C@H](CF)C(C)=O:

{"conformer": "1", "shape": "C1-O2-C3-N4 70°; O2-C3-N4-C5 -102°; C3-N4-C5-O6 1°; N4-C5-C7-C8 -176°; C5-C7-C8-F9 177°; hydrogen bond N4-H···O12 2.28 Å", "energy_above_the_lowest_kcal_per_mol": 0.00}
{"conformer": "2", "shape": "C1-O2-C3-N4 -71°; O2-C3-N4-C5 101°; C3-N4-C5-O6 1°; N4-C5-C7-C8 -41°; C5-C7-C8-F9 72°", "energy_above_the_lowest_kcal_per_mol": 1.15}
{"conformer": "3", "shape": "C1-O2-C3-N4 -176°; O2-C3-N4-C5 89°; C3-N4-C5-O6 9°; N4-C5-C7-C8 90°; C5-C7-C8-F9 173°; hydrogen bond N4-H···O12 1.99 Å", "energy_above_the_lowest_kcal_per_mol": 1.45}
{"conformer": "4", "shape": "C1-O2-C3-N4 -175°; O2-C3-N4-C5 90°; C3-N4-C5-O6 7°; N4-C5-C7-C8 -47°; C5-C7-C8-F9 73°", "energy_above_the_lowest_kcal_per_mol": 2.68}
{"conformer": "5", "shape": "C1-O2-C3-N4 -67°; O2-C3-N4-C5 -75°; C3-N4-C5-O6 -177°; N4-C5-C7-C8 -104°; C5-C7-C8-F9 64°", "energy_above_the_lowest_kcal_per_mol": 2.71}

CS(=O)(=O)[C@H](CF)C(=O)NCC(N)=O:

{"conformer": "1", "shape": "C1-S2-C5-C6 -162°; S2-C5-C6-F7 -173°; S2-C5-C8-O9 -72°; C5-C8-N10-C11 -174°; C8-N10-C11-C12 97°; hydrogen bond N13-H···O3 2.11 Å", "energy_above_the_lowest_kcal_per_mol": 0.00}
{"conformer": "2", "shape": "C1-S2-C5-C6 -67°; S2-C5-C6-F7 71°; S2-C5-C8-O9 -131°; C5-C8-N10-C11 179°; C8-N10-C11-C12 82°; hydrogen bond N10-H···O3 2.11 Å; hydrogen bond N13-H···O9 2.09 Å", "energy_above_the_lowest_kcal_per_mol": 0.60}
{"conformer": "3", "shape": "C1-S2-C5-C6 62°; S2-C5-C6-F7 168°; S2-C5-C8-O9 84°; C5-C8-N10-C11 174°; C8-N10-C11-C12 85°; hydrogen bond N13-H···O9 2.06 Å", "energy_above_the_lowest_kcal_per_mol": 0.63}
{"conformer": "4", "shape": "C1-S2-C5-C6 -59°; S2-C5-C6-F7 72°; S2-C5-C8-O9 126°; C5-C8-N10-C11 180°; C8-N10-C11-C12 175°; hydrogen bond N10-H···O4 2.13 Å", "energy_above_the_lowest_kcal_per_mol": 0.97}
{"conformer": "5", "shape": "C1-S2-C5-C6 66°; S2-C5-C6-F7 -69°; S2-C5-C8-O9 55°; C5-C8-N10-C11 178°; C8-N10-C11-C12 -176°", "energy_above_the_lowest_kcal_per_mol": 2.24}